Proton affinities (computed, isolated molecules, 298.15 K, from a machine-learned potential, ±2 kJ/mol)

**CC(CC#N)CCc1ccccc1**

ion formed	atom	proton affinity (kJ/mol)
CC(CC#[NH+])CCc1ccccc1	N	823.4

**CC(CC#N)CN(C)C**

ion formed	atom	proton affinity (kJ/mol)
CC(CC#N)C[NH+](C)C	N	959.4

**CC(CC#N)C[N+](=O)[O-]**

ion formed	atom	proton affinity (kJ/mol)
CC(CC#[NH+])C[N+](=O)[O-]	N	798.5

**CC(CC(=O)O)CC(=O)O**

ion formed	atom	proton affinity (kJ/mol)
CC(CC(=O)O)CC(O)=[OH+]	O	882.2

**CC(CC(=O)O)CC(F)(F)F**

ion formed	atom	proton affinity (kJ/mol)
CC(CC(O)=[OH+])CC(F)(F)F	O	810.9

**CC(CC(=O)O)CN(C)C**

ion formed	atom	proton affinity (kJ/mol)
CC(CC(=O)O)C[NH+](C)C	N	997.3

**CC(CC(=O)O)CS(C)(=O)=O**

ion formed	atom	proton affinity (kJ/mol)
CC(CC(O)=[OH+])CS(C)(=O)=O	O	878.6

**CC(CC(=O)O)C[N+](=O)[O-]**

ion formed	atom	proton affinity (kJ/mol)
CC(CC(O)=[OH+])C[N+](=O)[O-]	O	837.2